## Computed electron affinities of radicals (gas phase, 298.15 K, machine-learned potential, ±0.5 kcal/mol)

radical	anion	electron affinity (kcal/mol)
[C]#Cc1ncccc1N(C)C	[C-]#Cc1ncccc1N(C)C	72.5